Reaction enthalpies from bond strengths (computed, gas phase, 298.15 K, bond dissociation enthalpies in kJ/mol, machine-learned potential, ±2 kJ/mol)

C=CCOCC=Cc1ccc(OC)cc1 + Cl (hydrogen chloride) -> C=CCOCC=Cc1ccc(OC)c(Cl)c1 + [H][H] (hydrogen); broken C-H in C=CCOCC=Cc1ccc(OC)cc1 471.4, Cl-H in Cl (hydrogen chloride) 431.1; formed C-Cl in C=CCOCC=Cc1ccc(OC)c(Cl)c1 397.8, H-H in [H][H] (hydrogen) 435.4; ΔH 902.5 - 833.2 = 69.3 kJ/mol

O=[N+]([O-])CC=NCBr + [H][H] (hydrogen) -> CN=CC[N+](=O)[O-] + Br (hydrogen bromide); broken C-Br in O=[N+]([O-])CC=NCBr 236.1, H-H in [H][H] (hydrogen) 435.4; formed C-H in CN=CC[N+](=O)[O-] 371.3, Br-H in Br (hydrogen bromide) 364.7; ΔH 671.5 - 736.0 = -64.5 kJ/mol